## Electron affinities of radicals, computed (isolated molecules, 298.15 K, from a machine-learned potential, ±0.6 kcal/mol)

radical: anion, electron affinity (kcal/mol)
COc1cccc(NC(=O)[CH]C2CC2)c1: COc1cccc(NC(=O)[CH-]C2CC2)c1, 41.5
FC1[N]C1Cc1ccccc1: FC1[N-]C1Cc1ccccc1, 47.0
COCNS(=O)(=O)[CH]Cc1ccccc1: COCNS(=O)(=O)[CH-]Cc1ccccc1, 49.4
COc1cccc([N]C(=O)CC2CC2)c1: COc1cccc([N-]C(=O)CC2CC2)c1, 63.1
C=CC1=N[N]C(C(=C)C)=C1: C=Cc1cc(C(=C)C)[n-]n1, 65.0
COc1cccc(C(=O)[CH]C(F)(F)F)c1: COc1cccc(C(=O)[CH-]C(F)(F)F)c1, 68.1
COC(=O)c1cccc(NC(=O)[CH]C#N)c1: COC(=O)c1cccc(NC(=O)[CH-]C#N)c1, 71.1
O=Cc1cccc([N]C(=O)c2ccccc2)c1: O=Cc1cccc([N-]C(=O)c2ccccc2)c1, 74.8
COC[N]S(=O)(=O)CCc1ccccc1: COC[N-]S(=O)(=O)CCc1ccccc1, 75.3
COC(=O)c1cccc([N]C(=O)CC#N)c1: COC(=O)c1cccc([N-]C(=O)CC#N)c1, 78.8
[O]C(=O)c1ccnc([N+](=O)[O-])n1: O=C([O-])c1ccnc([N+](=O)[O-])n1, 101.1
COC(=O)c1cccc(OP([O])(=O)O)c1: COC(=O)c1cccc(OP(=O)([O-])O)c1, 110.2